## Bonds broken and formed, computed (isolated molecules, 298.15 K, bond dissociation enthalpies in kcal/mol, from a machine-learned potential, ±0.5 kcal/mol)

CC(CO)C(F)F + C (methane) -> CC (ethane) + OCCC(F)F; broken C-C in CC(CO)C(F)F 92.1, C-H in C (methane) 104.7; formed C-C in CC (ethane) 90.0, C-H in OCCC(F)F 102.9; ΔH 196.8 - 192.9 = 3.9 kcal/mol

CC(CO)CC(=O)O + O (water) -> O=C(O)CC(CO)CO + [H][H] (hydrogen); broken C-H in CC(CO)CC(=O)O 102.2, O-H in O (water) 118.6; formed C-O in O=C(O)CC(CO)CO 96.6, H-H in [H][H] (hydrogen) 104.1; ΔH 220.8 - 200.7 = 20.1 kcal/mol

CC(CO)CC=O + CCl (chloromethane) -> COCC(C)CC=O + Cl (hydrogen chloride); broken O-H in CC(CO)CC=O 104.9, C-Cl in CCl (chloromethane) 83.6; formed O-C in COCC(C)CC=O 83.2, H-Cl in Cl (hydrogen chloride) 103.0; ΔH 188.5 - 186.2 = 2.3 kcal/mol

CC(CO)CCC(=O)O + Cl (hydrogen chloride) -> O=C(O)CCC(Cl)CO + C (methane); broken C-C in CC(CO)CCC(=O)O 89.3, Cl-H in Cl (hydrogen chloride) 103.0; formed C-Cl in O=C(O)CCC(Cl)CO 86.4, C-H in C (methane) 104.7; ΔH 192.3 - 191.1 = 1.2 kcal/mol

CC(CO)N(C)C + F (hydrogen fluoride) -> OCF + CCN(C)C; broken C-C in CC(CO)N(C)C 80.5, F-H in F (hydrogen fluoride) 136.3; formed C-F in OCF 116.6, C-H in CCN(C)C 91.9; ΔH 216.8 - 208.5 = 8.3 kcal/mol

CC(CO)OC(F)(F)F + C (methane) -> CC(C)OC(F)(F)F + CO (methanol); broken C-C in CC(CO)OC(F)(F)F 86.8, C-H in C (methane) 104.7; formed C-C in CC(C)OC(F)(F)F 90.3, C-H in CO (methanol) 96.0; ΔH 191.5 - 186.3 = 5.2 kcal/mol

CC(CO)P(C)C + ClCl (chlorine) -> CC(CO)P(C)CCl + Cl (hydrogen chloride); broken C-H in CC(CO)P(C)C 98.4, Cl-Cl in ClCl (chlorine) 57.8; formed C-Cl in CC(CO)P(C)CCl 80.6, H-Cl in Cl (hydrogen chloride) 103.0; ΔH 156.2 - 183.6 = -27.4 kcal/mol

CC(CO)S(C)(=O)=O + Br (hydrogen bromide) -> CS(=O)(=O)C(CO)CBr + [H][H] (hydrogen); broken C-H in CC(CO)S(C)(=O)=O 101.3, Br-H in Br (hydrogen bromide) 87.2; formed C-Br in CS(=O)(=O)C(CO)CBr 68.6, H-H in [H][H] (hydrogen) 104.1; ΔH 188.5 - 172.7 = 15.8 kcal/mol